# Conformers of CN(c1ccccn1)C1CC1, calculated (gas phase, atoms numbered as in the SMILES, hydrogens last, ±0.1 kcal/mol)

conformer,shape,energy above the lowest (kcal/mol)
1,C1-N2-C3-C4 -162°; C1-N2-C9-C10 -66°,0.00
2,C1-N2-C3-C4 -19°; C1-N2-C9-C10 132°,1.84